Tautomeric equilibria, computed (gas phase, 298.15 K, ±0.4 kcal/mol):

tautomer A              tautomer B              ΔH (A to B) (kcal/mol)  ΔG (A to B) (kcal/mol)
c1[nH]nc2c1CCC2         c1n[nH]c2c1CCC2         1.3                     1.3
C=C(O)COC(O)C=O         CC(=O)COC(=O)CO         -30.2                   -31.4
CC(O)=COC(O)=CO         CC(=O)COC(=O)CO         -35.9                   -36.2
C=C(O)COC(O)=CO         CC(=O)COC(=O)CO         -37.9                   -38.9
CC(O)=COC(O)C=O         CC(=O)COC(=O)CO         -26.0                   -27.2
N#CC=C(O)C[N+](=O)[O-]  N#CCC(=O)C[N+](=O)[O-]  -2.0                    -2.7
N#CCC(O)=C[N+](=O)[O-]  N#CCC(=O)C[N+](=O)[O-]  1.6                     0.6
N#CC=C(O)C=[N+]([O-])O  N#CCC(=O)C[N+](=O)[O-]  -6.1                    -7.1
N#CCC(=O)C=[N+]([O-])O  N#CCC(=O)C[N+](=O)[O-]  -2.2                    -3.3
C#CCC=C(O)C(=O)O        C#CCCC(=O)C(=O)O        -3.8                    -4.2